**Computed bond strengths (gas phase, 298.15 K, ±0.5 kcal/mol)**

**Nc1cc(CC(=O)O)n[nH]1**

bond: radicals formed; bond dissociation enthalpy (kcal/mol)
C-C: [CH2]c1cc(N)[nH]n1 + O=[C]O; 82.5
N-H: [NH]c1cc(CC(=O)O)n[nH]1 + [H] (hydrogen atom); 84.9
C-H: Nc1cc([CH]C(=O)O)n[nH]1 + [H] (hydrogen atom); 85.6
N-H: NC1=CC(CC(=O)O)=N[N]1 + [H] (hydrogen atom); 89.7
C-C: Nc1c[c]n[nH]1 + [CH2]C(=O)O; 104.3
O-H: Nc1cc(CC([O])=O)n[nH]1 + [H] (hydrogen atom); 109.4
C-O: Nc1cc(C[C]=O)n[nH]1 + [OH] (hydroxyl radical); 109.5
C-N: [NH2] (amino radical) + O=C(O)Cc1c[c][nH]n1; 109.5
C-H: Nc1[c]c(CC(=O)O)n[nH]1 + [H] (hydrogen atom); 121.6

**Nc1cc(CF)n[nH]1**

N-H: [NH]c1cc(CF)n[nH]1 + [H] (hydrogen atom); 85.0
N-H: NC1=CC(CF)=N[N]1 + [H] (hydrogen atom); 90.3
C-H: Nc1cc([CH]F)n[nH]1 + [H] (hydrogen atom); 90.5
C-F: [CH2]c1cc(N)[nH]n1 + [F] (fluorine atom); 101.1
C-C: Nc1c[c]n[nH]1 + [CH2]F; 108.8
C-N: [NH2] (amino radical) + FCc1c[c][nH]n1; 109.1
C-H: Nc1[c]c(CF)n[nH]1 + [H] (hydrogen atom); 121.0

**Nc1cc(Cc2ccccc2)[nH]n1**

C-H: Nc1cc([CH]c2ccccc2)[nH]n1 + [H] (hydrogen atom); 81.8
N-H: [NH]c1cc(Cc2ccccc2)[nH]n1 + [H] (hydrogen atom); 89.9
C-C: [CH2]c1cc(N)n[nH]1 + [c]1ccccc1 (phenyl radical); 90.4
N-H: NC1=N[N]C(Cc2ccccc2)=C1 + [H] (hydrogen atom); 91.5
C-C: Nc1c[c][nH]n1 + [CH2]c1ccccc1 (benzyl radical); 98.4
C-N: [NH2] (amino radical) + [c]1cc(Cc2ccccc2)[nH]n1; 108.7
C-H: Nc1cc(Cc2c[c]ccc2)[nH]n1 + [H] (hydrogen atom); 112.7
C-H: Nc1cc(Cc2[c]cccc2)[nH]n1 + [H] (hydrogen atom); 112.8
C-H: Nc1cc(Cc2cc[c]cc2)[nH]n1 + [H] (hydrogen atom); 113.0
C-H: Nc1[c]c(Cc2ccccc2)[nH]n1 + [H] (hydrogen atom); 120.5

**Nc1cc(Cc2ccccc2)n[nH]1**

C-H: Nc1cc([CH]c2ccccc2)n[nH]1 + [H] (hydrogen atom); 81.9
N-H: [NH]c1cc(Cc2ccccc2)n[nH]1 + [H] (hydrogen atom); 84.3
N-H: NC1=CC(Cc2ccccc2)=N[N]1 + [H] (hydrogen atom); 90.0
C-C: [CH2]c1cc(N)[nH]n1 + [c]1ccccc1 (phenyl radical); 92.7
C-C: Nc1c[c]n[nH]1 + [CH2]c1ccccc1 (benzyl radical); 96.2
C-N: [NH2] (amino radical) + [c]1cc(Cc2ccccc2)n[nH]1; 108.6
C-H: Nc1cc(Cc2c[c]ccc2)n[nH]1 + [H] (hydrogen atom); 112.3
C-H: Nc1cc(Cc2[c]cccc2)n[nH]1 + [H] (hydrogen atom); 112.5
C-H: Nc1cc(Cc2cc[c]cc2)n[nH]1 + [H] (hydrogen atom); 112.8
C-H: Nc1[c]c(Cc2ccccc2)n[nH]1 + [H] (hydrogen atom); 120.7

**Nc1cc(Cl)[nH]n1**

N-H: NC1=N[N]C(Cl)=C1 + [H] (hydrogen atom); 90.8
N-H: [NH]c1cc(Cl)[nH]n1 + [H] (hydrogen atom); 91.2
C-Cl: Nc1c[c][nH]n1 + [Cl] (chlorine atom); 100.5
C-N: [NH2] (amino radical) + Clc1c[c]n[nH]1; 109.4
C-H: Nc1[c]c(Cl)[nH]n1 + [H] (hydrogen atom); 121.8

**Nc1cc(Cl)n[nH]1**

N-H: [NH]c1cc(Cl)n[nH]1 + [H] (hydrogen atom); 85.1
N-H: NC1=CC(Cl)=N[N]1 + [H] (hydrogen atom); 89.7
C-Cl: Nc1c[c]n[nH]1 + [Cl] (chlorine atom); 99.5
C-N: [NH2] (amino radical) + Clc1c[c][nH]n1; 109.2
C-H: Nc1[c]c(Cl)n[nH]1 + [H] (hydrogen atom); 122.1